# Computed enthalpies of isomers (isolated molecules, 298.15 K)

## C7H10O2 (±0.8 kJ/mol)

{"isomer": "COC(=O)/C=C\\C1CC1", "enthalpy_above_the_lowest_of_these_kj_per_mol": 0.0}
{"isomer": "COC(=O)/C=C/C1CC1", "enthalpy_above_the_lowest_of_these_kj_per_mol": 1.5}

## C13H16N2O2S (±1.2 kJ/mol)

{"isomer": "COc1oncc1SC[C@]12CC[C@H](C#N)C[C@H]1C2", "enthalpy_above_the_lowest_of_these_kj_per_mol": 0.0}
{"isomer": "COc1oncc1SC[C@]12CC[C@@H](C#N)C[C@H]1C2", "enthalpy_above_the_lowest_of_these_kj_per_mol": 12.0}

## C9H8OS (±0.9 kJ/mol)

{"isomer": "C=C(/C=C/C=O)c1cccs1", "enthalpy_above_the_lowest_of_these_kj_per_mol": 0.0}
{"isomer": "C=C(/C=C\\C=O)c1cccs1", "enthalpy_above_the_lowest_of_these_kj_per_mol": 14.6}

## C5H10N2O4S (±2 kJ/mol)

{"isomer": "CC(=O)CNC(=O)NS(C)(=O)=O", "enthalpy_above_the_lowest_of_these_kj_per_mol": 0.0}
{"isomer": "O=[N+]([O-])CNS(=O)(=O)CC1CC1", "enthalpy_above_the_lowest_of_these_kj_per_mol": 419.0}